# Tautomers, calculated (gas phase, 298.15 K, ±0.6 kcal/mol)

tautomer A: tautomer B; ΔH (A to B) (kcal/mol); ΔG (A to B) (kcal/mol)
CC(=O)CCc1cccc(P(C)C)c1: C=C(O)CCc1cccc(P(C)C)c1; 11.9; 12.3
CC(=O)CCc1cccc(P(C)C)c1: CC(O)=CCc1cccc(P(C)C)c1; 10.8; 11.1
CC(=O)Cc1cccc(CC(F)(F)F)c1: CC(O)=Cc1cccc(CC(F)(F)F)c1; 7.3; 8.0
CC(=O)Cc1cccc(CC(F)(F)F)c1: C=C(O)Cc1cccc(CC(F)(F)F)c1; 11.1; 11.9
CC(=O)Cc1cccc(OC(C)=O)c1: C=C(O)Oc1cccc(C=C(C)O)c1; 32.0; 33.0
CC(=O)Cc1cccc(OC(C)=O)c1: C=C(O)Oc1cccc(CC(C)=O)c1; 25.0; 25.3
CC(=O)Cc1cccc(OC(C)=O)c1: C=C(O)Cc1cccc(OC(C)=O)c1; 11.6; 12.1
CC(=O)Cc1cccc(OC(C)=O)c1: C=C(O)Cc1cccc(OC(=C)O)c1; 37.1; 38.0
CC(=O)NCc1cccc(C(=O)OO)c1: CC(O)=NCc1cccc(C(=O)OO)c1; 13.3; 13.4
CC(=O)NCc1cccc(C(=O)OO)c1: C=C(O)NCc1cccc(C(=O)OO)c1; 24.9; 25.6